A molecule relaxed and distorted: computed positions (Å); atoms in the order of the SMILES, hydrogens last

CS[C@@H]1C=CCC[C@@H]1CCO

4.281 eV higher:
atom x y z
C1 -3.162 -0.219 0.373
S2 -1.512 0.254 1.173
C3 -0.386 -0.187 -0.322
C4 -0.679 -1.539 -0.647
C5 0.358 -2.556 -0.400
C6 1.710 -2.103 0.146
C7 1.472 -0.820 0.715
C8 0.917 0.201 -0.111
C9 1.180 1.743 0.424
C10 0.639 2.781 -0.583
O11 -0.716 2.761 -0.691
H12 -3.881 0.098 1.133
H13 -3.105 -1.347 0.182
H14 -3.326 0.463 -0.573
H15 -1.052 0.411 -1.205
H16 -1.570 -1.943 -1.232
H17 0.216 -3.475 -0.830
H18 2.548 -2.286 -0.694
H19 1.764 -2.977 1.015
H20 2.551 -0.487 0.966
H21 0.968 -0.829 1.667
H22 1.492 0.157 -1.051
H23 2.278 1.735 0.535
H24 0.596 1.755 1.264
H25 1.105 2.650 -1.452
H26 1.056 3.663 -0.204
H27 -1.194 2.534 0.025

Relaxed:
atom x y z
C1 -3.184 -0.172 0.397
S2 -1.565 0.208 1.087
C3 -0.525 -0.200 -0.372
C4 -0.634 -1.654 -0.723
C5 0.335 -2.543 -0.493
C6 1.633 -2.199 0.174
C7 1.593 -0.815 0.812
C8 0.936 0.202 -0.119
C9 1.139 1.627 0.391
C10 0.658 2.744 -0.522
O11 -0.750 2.795 -0.699
H12 -3.922 0.151 1.128
H13 -3.299 -1.240 0.227
H14 -3.339 0.376 -0.530
H15 -0.928 0.408 -1.183
H16 -1.546 -1.978 -1.207
H17 0.193 -3.569 -0.808
H18 2.437 -2.248 -0.567
H19 1.869 -2.956 0.923
H20 2.605 -0.489 1.061
H21 1.029 -0.857 1.746
H22 1.427 0.128 -1.097
H23 2.213 1.774 0.538
H24 0.682 1.743 1.378
H25 1.091 2.623 -1.517
H26 1.014 3.699 -0.123
H27 -1.161 2.438 0.096